Computed positions (Å) and forces (eV/Å, ±0.009), distorted molecules. Atoms in the order of the SMILES, hydrogens last

**C#C[C@H](C=O)/C=C/[S@@](C)=O**

Energy above the relaxed shape: 0.279 eV

atom x y z Fx Fy Fz
C1 1.550 -0.118 2.797 0.182 -0.162 0.324
C2 0.980 0.621 2.038 0.477 -0.454 0.216
C3 0.274 1.448 1.116 -1.476 0.791 -1.446
C4 -1.215 1.603 1.595 1.440 2.809 -0.218
O5 -1.738 2.701 1.666 0.267 -1.397 -0.173
C6 0.189 0.917 -0.328 0.105 0.618 1.750
C7 0.625 -0.270 -0.683 0.123 -0.648 1.149
S8 0.487 -0.746 -2.308 1.118 -1.745 -1.376
C9 -0.584 -2.156 -2.087 -0.021 -0.447 0.023
O10 -0.290 0.230 -3.041 -0.925 1.459 -0.745
H11 2.076 -0.716 3.502 -0.069 0.017 -0.082
H12 0.683 2.465 1.045 -0.076 -0.226 0.296
H13 -1.670 0.706 1.916 -0.867 -1.281 0.320
H14 -0.281 1.562 -1.039 -0.226 0.284 -0.377
H15 1.127 -0.964 -0.010 -0.081 0.181 -0.070
H16 -0.074 -2.853 -1.428 0.026 -0.217 0.009
H17 -0.749 -2.625 -3.079 0.048 0.427 0.643
H18 -1.506 -1.824 -1.610 -0.045 -0.008 -0.242

**C/C(=C/C(F)F)C(F)F**

Energy above the relaxed shape: 4.655 eV

atom x y z Fx Fy Fz
C1 1.069 -0.018 1.452 8.342 0.328 7.167
C2 0.364 -0.006 0.356 -3.963 -1.229 -10.840
C3 -0.894 0.366 0.166 2.141 2.431 8.068
C4 -1.734 0.424 -0.908 -7.139 5.128 5.682
F5 -2.892 -0.236 -0.515 0.051 0.038 -0.428
F6 -2.260 1.823 -1.123 1.527 -2.639 0.169
C7 1.060 -0.722 -1.117 1.655 5.460 9.455
F8 2.198 0.024 -1.184 0.179 -0.706 -1.541
F9 1.292 -1.872 -0.659 1.471 -4.540 -0.205
H10 0.592 0.373 2.370 0.093 -0.080 -0.571
H11 1.555 -1.002 1.729 -0.952 0.584 -0.372
H12 2.181 0.571 1.339 -3.010 -0.989 0.108
H13 -1.261 0.827 1.328 0.021 -1.171 -3.799
H14 -1.534 0.067 -1.736 2.427 -2.878 -8.085
H15 0.421 -0.655 -1.842 -2.841 0.261 -4.809

**OCCSCc1ccccc1**

Energy above the relaxed shape: 9.705 eV

atom x y z Fx Fy Fz
O1 3.256 1.423 1.788 5.017 -0.423 -7.116
C2 2.069 0.852 1.787 -5.593 3.297 0.679
C3 1.756 -0.384 1.013 8.982 -0.408 0.133
S4 2.252 -0.434 -0.811 -1.259 0.189 1.693
C5 0.776 0.571 -1.385 1.698 -0.590 3.876
C6 -0.499 0.114 -0.989 -5.437 -3.665 1.855
C7 -1.000 -1.231 -1.406 15.799 7.598 -3.709
C8 -2.121 -1.467 -1.119 -7.352 -15.542 -7.493
C9 -2.938 -0.925 -0.428 -13.951 3.532 8.895
C10 -2.598 0.161 0.265 -2.476 4.124 1.335
C11 -1.463 0.816 -0.158 0.487 -9.025 -3.847
H12 3.592 1.187 0.608 -0.932 1.274 4.725
H13 1.162 1.675 1.406 1.976 -1.563 0.846
H14 1.979 0.888 2.890 -1.518 -1.403 -0.291
H15 2.491 -1.139 1.550 -0.965 0.843 -1.531
H16 0.915 -0.766 1.255 -6.242 -2.195 0.811
H17 0.787 0.578 -2.377 0.852 0.978 -4.131
H18 0.938 1.396 -0.761 0.487 2.247 -0.504
H19 -0.345 -1.598 -2.179 -0.193 -1.164 0.172
H20 -2.599 -2.628 -1.742 1.256 3.173 1.715
H21 -4.206 -1.242 -0.187 4.163 0.350 -1.098
H22 -3.463 0.679 0.860 2.200 -0.790 -0.830
H23 -1.122 1.599 0.151 3.000 9.158 3.817

**CC[C@H](OC(C)=O)c1ccc(OC)cc1**

Energy above the relaxed shape: 0.583 eV

atom x y z Fx Fy Fz
C1 -1.137 -3.464 1.460 0.788 -1.201 -1.032
C2 -0.248 -2.224 1.377 -0.486 -0.131 1.157
C3 -0.746 -1.244 0.373 -0.879 0.983 -0.286
O4 -0.672 -1.887 -0.905 0.438 -0.432 -0.507
C5 -1.472 -1.399 -1.886 2.233 -1.669 0.168
C6 -1.183 -2.048 -3.194 -3.341 -0.639 -0.119
O7 -2.251 -0.551 -1.695 -2.336 2.332 0.352
C8 0.046 0.047 0.374 0.888 -1.048 -0.559
C9 1.438 0.022 0.111 -1.146 1.581 0.453
C10 2.147 1.218 0.103 -0.486 -0.569 0.115
C11 1.527 2.439 0.365 -1.701 0.562 0.416
O12 2.307 3.546 0.329 0.583 -0.214 0.070
C13 1.725 4.799 0.636 -3.608 -2.525 0.699
C14 0.131 2.492 0.646 1.744 -2.375 -0.950
C15 -0.562 1.246 0.586 -0.552 2.222 0.644
H16 -0.733 -4.193 2.197 -0.445 0.530 -0.403
H17 -2.173 -3.229 1.675 -0.076 0.136 0.290
H18 -1.146 -3.989 0.455 0.078 0.551 1.124
H19 0.775 -2.485 1.143 0.251 -0.175 -0.025
H20 -0.233 -1.694 2.354 0.039 -0.350 -0.478
H21 -1.819 -1.013 0.538 0.579 -0.023 0.124
H22 -2.022 -1.755 -3.891 1.159 -0.245 0.625
H23 -1.223 -3.127 -3.069 0.187 -0.087 -0.036
H24 -0.258 -1.769 -3.553 1.942 0.614 -0.806
H25 1.926 -0.893 -0.073 0.540 -0.856 -0.230
H26 3.189 1.207 -0.089 0.777 0.099 -0.165
H27 1.199 4.758 1.655 0.908 0.236 -1.266
H28 2.487 5.464 0.595 2.106 2.091 0.073
H29 0.950 5.020 -0.125 0.359 0.163 0.376
H30 -0.362 3.413 0.779 -0.583 0.676 0.232
H31 -1.633 1.301 0.749 0.039 -0.236 -0.058